## Calculated geometry (isolated molecules, Å, at the energy minimum)

29
C9H20
H -1.59 -1.20 -1.89
H -1.63 2.62 -0.70
H -1.48 -1.24 1.23
H -2.77 2.22 0.58
H 1.66 1.73 0.47
H -0.29 -0.56 -2.89
H -2.92 1.45 -0.99
C 0.71 -0.80 -0.40
H 1.94 -2.49 1.35
H -2.76 -0.09 1.60
H 0.86 -0.28 1.68
H -2.75 -0.91 0.04
H 0.19 -1.74 -0.20
C 2.49 -1.56 1.18
C -2.20 1.81 -0.25
C -1.02 -0.30 -2.12
H 3.06 -1.34 2.07
H 1.40 -1.00 -1.22
H 0.24 1.13 -1.18
H -0.67 1.10 1.04
H 2.96 1.08 1.46
H -1.70 0.43 -2.55
H 2.95 0.78 -0.28
C 2.32 0.87 0.61
C -0.31 0.24 -0.88
C 1.54 -0.42 0.83
C -2.11 -0.46 0.81
H 3.19 -1.73 0.36
C -1.28 0.69 0.23

Structure: CC(C)C[C@@H](C)C(C)C

24
C9H10N2O3
N -2.16 0.68 3.70
H -1.51 -1.68 2.68
O -2.34 -0.29 4.43
C -0.81 -1.11 0.72
H 3.68 0.46 -3.28
N 0.06 -1.67 -1.98
H 1.83 -1.38 -0.80
H 2.56 1.25 -2.14
H -0.06 -1.68 -2.99
H 3.67 -0.02 -1.57
H -1.65 2.50 1.85
C -0.89 1.26 0.25
C -1.33 -0.88 1.99
O -2.40 1.83 4.01
C 3.05 0.31 -2.41
C 0.01 -0.27 -1.49
O 2.09 -0.68 -2.75
C 1.29 -1.01 -1.68
H -0.72 2.08 -0.43
C -0.58 -0.04 -0.15
H -0.17 0.50 -2.23
C -1.61 0.43 2.36
H -0.60 -2.11 0.39
C -1.41 1.50 1.52

Structure: CO[C@@H]1N[C@H]1c1ccc([N+](=O)[O-])cc1

21
C8H8F2O2S
H -1.69 0.40 2.84
C 0.81 -1.04 1.06
H 3.13 0.31 -0.91
H 1.69 -1.66 1.17
C -1.49 0.50 0.71
F -2.56 2.23 -0.47
H -1.02 0.42 -1.40
H 1.94 1.16 -1.96
F -3.08 1.96 1.64
H -3.60 0.69 0.21
H 3.10 0.00 -2.68
C 2.50 0.24 -1.80
O 0.51 -1.11 -2.75
O 2.13 -2.27 -1.25
C 0.05 -0.66 2.16
C -2.74 1.30 0.50
C -1.10 0.11 1.98
S 1.38 -1.10 -1.61
H 0.34 -0.97 3.15
C -0.73 0.13 -0.40
C 0.41 -0.63 -0.21

Structure: CS(=O)(=O)c1cccc(C(F)F)c1

34
C15H12FN3O3
F 1.49 -0.60 5.87
C 0.82 1.68 0.75
C 4.23 2.86 0.12
H -2.06 0.77 -4.15
O 0.04 1.53 1.92
C 0.95 -0.64 4.65
H -3.44 -2.13 -5.78
C 0.83 0.52 3.91
C 0.26 0.40 2.65
H 0.63 -2.76 4.73
N -1.67 -0.05 -2.31
N -3.35 -1.23 -5.34
H 1.17 1.47 4.27
H 4.63 3.00 -0.87
H -2.47 -3.15 -1.29
H 4.23 3.80 0.67
C 0.53 -1.86 4.14
O 2.66 2.35 2.17
C -2.17 -0.12 -3.54
O 2.89 2.40 -0.06
N -0.01 -1.97 2.93
C -1.78 -1.13 -1.52
C -0.15 -0.86 2.19
C -2.80 -1.25 -4.07
C -2.92 -2.36 -3.24
C -2.40 -2.30 -1.96
C 2.21 2.18 1.07
C -1.23 -1.04 -0.21
H 0.89 0.75 0.18
H -3.41 -3.26 -3.59
C -0.75 -0.99 0.90
H 0.32 2.41 0.12
H 4.81 2.13 0.68
H -2.94 -0.55 -5.96

Structure: COC(=O)COc1cc(F)cnc1C#Cc1ccc(N)cn1

29
C14H11N3S
H -1.28 1.13 2.82
H -2.57 0.77 0.81
H 3.97 -0.49 -1.52
C -3.34 -1.17 0.25
N 0.15 1.85 -0.56
C -1.87 -0.80 2.09
C 1.27 2.08 -2.64
C 2.29 1.75 -3.48
N 0.04 1.35 0.64
C -2.60 -0.29 1.03
C 2.17 0.56 -0.94
H -1.37 -2.60 3.15
S 0.75 -0.14 2.73
C -1.93 -2.17 2.32
C -1.04 0.09 2.97
C 2.02 0.02 0.34
H 2.71 -0.72 0.72
H -3.92 -0.81 -0.59
C 1.19 1.49 -1.35
C 3.22 0.23 -1.83
H 4.08 0.56 -3.75
H -3.89 -3.22 -0.03
C -3.33 -2.52 0.56
H -1.18 -0.16 4.03
H 0.50 2.79 -2.92
H 2.36 2.19 -4.46
C 3.28 0.81 -3.07
N -2.64 -3.03 1.59
C 0.95 0.45 1.09

Structure: c1cncc(CSc2cc3ccccc3nn2)c1

17
C5H5F4NO2
N -1.00 -1.01 -0.15
F 1.29 2.66 -1.38
H 2.67 0.20 0.24
O 0.20 -0.31 0.11
C -1.70 -1.03 0.90
F -3.12 -2.63 1.87
O 0.69 -0.53 -2.10
H 2.89 0.56 -1.48
C 0.96 -0.14 -1.01
F 1.24 2.28 0.74
H -3.14 -2.23 -0.12
H -3.84 -0.99 0.96
H -1.38 -0.57 1.83
C -3.03 -1.71 0.83
F 3.11 2.74 -0.23
C 1.95 2.09 -0.37
C 2.21 0.62 -0.64

Structure: O=C(CC(F)(F)F)O/N=C/CF